Reaction thermochemistry, computed (gas phase, 298.15 K, ±1.5 to 5 kJ/mol)

{"reaction": "O=CCNc1cccc(F)c1 + methane, C -> formaldehyde, C=O + CCNc1cccc(F)c1", "type": "exchange of groups with methane", "heat_of_reaction_kj_per_mol": 44, "delta_g_kj_per_mol": 38}
{"reaction": "O=CCNc1cccc(F)c1 + hydrogen cyanide, C#N -> N#CC(O)CNc1cccc(F)c1", "type": "addition of hydrogen cyanide to the carbonyl group", "heat_of_reaction_kj_per_mol": -55, "delta_g_kj_per_mol": -7}
{"reaction": "Cc1cccc(S(=O)(=O)NCC(=O)O)c1 + methylamine, CN -> CNC(=O)CNS(=O)(=O)c1cccc(C)c1 + water, O", "type": "condensation of the acid with methylamine", "heat_of_reaction_kj_per_mol": -32, "delta_g_kj_per_mol": -28}
{"reaction": "Cc1cccc(S(=O)(=O)NCC(=O)O)c1 + methane, C -> acetic acid, CC(=O)O + CNS(=O)(=O)c1cccc(C)c1", "type": "exchange of groups with methane", "heat_of_reaction_kj_per_mol": 11, "delta_g_kj_per_mol": -3}
{"reaction": "CN=CO + chlorine, ClCl -> OC=NCCl + hydrogen chloride, Cl", "type": "chlorination of a saturated carbon", "heat_of_reaction_kj_per_mol": -118, "delta_g_kj_per_mol": -117}
{"reaction": "CN=CO + hydrogen, [H][H] -> CNCO", "type": "hydrogenation of the C=N bond", "heat_of_reaction_kj_per_mol": -50, "delta_g_kj_per_mol": -16}
{"reaction": "C=CC(OC=CC(C)C)c1ccc(Cl)cc1 + methane, C -> C=CCOC=CC(C)C + Cc1ccc(Cl)cc1", "type": "exchange of groups with methane", "heat_of_reaction_kj_per_mol": 18, "delta_g_kj_per_mol": 4}
{"reaction": "C=CC(OC=CC(C)C)c1ccc(Cl)cc1 + chlorine, ClCl -> C=CC(OC=CC(C)C)c1ccc(Cl)cc1Cl + hydrogen chloride, Cl", "type": "chlorination of the aromatic ring", "heat_of_reaction_kj_per_mol": -122, "delta_g_kj_per_mol": -115}
{"reaction": "COCC=CC(=O)COC + methane, C -> C=CCOC + COCC(C)=O", "type": "exchange of groups with methane", "heat_of_reaction_kj_per_mol": 22, "delta_g_kj_per_mol": 13}
{"reaction": "COCC=CC(=O)COC + water, O -> COCC(=O)CC(O)COC", "type": "addition of water to the C=C bond", "heat_of_reaction_kj_per_mol": -49, "delta_g_kj_per_mol": 2}
{"reaction": "benzylcyclobutane, c1ccc(CC2CCC2)cc1 + hydrogen, [H][H] -> CCCCCc1ccccc1", "type": "opening of the four-membered ring with hydrogen", "heat_of_reaction_kj_per_mol": -141, "delta_g_kj_per_mol": -111}
{"reaction": "benzylcyclobutane, c1ccc(CC2CCC2)cc1 + methane, C -> methylcyclobutane, CC1CCC1 + toluene, Cc1ccccc1", "type": "exchange of groups with methane", "heat_of_reaction_kj_per_mol": 14, "delta_g_kj_per_mol": 3}
{"reaction": "CC(C)C1(S(C)(=O)=O)CSC(S(N)(=O)=O)CC1B(O)OC(N)=O + chlorine, ClCl -> CC(CCl)C1(S(C)(=O)=O)CSC(S(N)(=O)=O)CC1B(O)OC(N)=O + hydrogen chloride, Cl", "type": "chlorination of a saturated carbon", "heat_of_reaction_kj_per_mol": -92, "delta_g_kj_per_mol": -90}
{"reaction": "NC(CCO)C(=O)NCc1ccccc1 -> NC(CC=O)C(=O)NCc1ccccc1 + hydrogen, [H][H]", "type": "loss of hydrogen from the alcohol", "heat_of_reaction_kj_per_mol": 79, "delta_g_kj_per_mol": 39}
{"reaction": "NC(CCO)C(=O)NCc1ccccc1 + water, O -> NC(CCO)C(=O)O + aminomethylbenzene, NCc1ccccc1", "type": "hydrolysis of the C(=O)-N bond", "heat_of_reaction_kj_per_mol": 40, "delta_g_kj_per_mol": 26}